## Calculated conformers (gas phase, atoms numbered as in the SMILES, hydrogens last, ±0.1 kcal/mol)

### CC(=O)O[C@H]1NC(=O)[C@H]1C1CCC1

conformer: shape | relative energy (kcal/mol)
- 1: C1-C2-O4-C5 -179°; C2-O4-C5-N6 69°; C7-C9-C10-C11 37° | 0.00
- 2: C1-C2-O4-C5 178°; C2-O4-C5-N6 69°; C7-C9-C10-C11 -180° | 0.60
- 3: C1-C2-O4-C5 -179°; C2-O4-C5-N6 178°; C7-C9-C10-C11 -66° | 1.14
- 4: C1-C2-O4-C5 180°; C2-O4-C5-N6 173°; C7-C9-C10-C11 -180° | 1.75

### CC(=O)O[C@H]1NC(=O)[C@H]1CC#N

- 1: C1-C2-O4-C5 177°; C2-O4-C5-N6 72°; C7-C9-C10-C11 172° | 0.00
- 2: C1-C2-O4-C5 -177°; C2-O4-C5-N6 63°; C7-C9-C10-C11 44° | 1.06
- 3: C1-C2-O4-C5 -180°; C2-O4-C5-N6 -175°; C7-C9-C10-C11 55° | 1.88